## Bond dissociation enthalpies, calculated (isolated molecules, 298.15 K, machine-learned potential, ±0.02 eV)

### c1cc(C2CC2)on1

{"bond": "C-H", "radicals_formed": "[c]1cnoc1C1CC1 + hydrogen atom ([H])", "bond_dissociation_enthalpy_ev": 5.251}
{"bond": "C-C", "radicals_formed": "[c]1ccno1 + [CH]1CC1", "bond_dissociation_enthalpy_ev": 5.238}
{"bond": "C-H", "radicals_formed": "[c]1cc(C2CC2)on1 + hydrogen atom ([H])", "bond_dissociation_enthalpy_ev": 5.011}
{"bond": "C-H", "radicals_formed": "[CH]1CC1c1ccno1 + hydrogen atom ([H])", "bond_dissociation_enthalpy_ev": 4.717}
{"bond": "C-H", "radicals_formed": "c1cc([C]2CC2)on1 + hydrogen atom ([H])", "bond_dissociation_enthalpy_ev": 4.262}

### C#Cc1cc2ccc(S)cc2o1

{"bond": "C-C", "radicals_formed": "[C]#C + Sc1ccc2c[c]oc2c1", "bond_dissociation_enthalpy_ev": 6.352}
{"bond": "C-H", "radicals_formed": "[C]#Cc1cc2ccc(S)cc2o1 + hydrogen atom ([H])", "bond_dissociation_enthalpy_ev": 5.404}
{"bond": "C-H", "radicals_formed": "C#Cc1[c]c2ccc(S)cc2o1 + hydrogen atom ([H])", "bond_dissociation_enthalpy_ev": 5.235}
{"bond": "C-H", "radicals_formed": "C#Cc1cc2ccc(S)[c]c2o1 + hydrogen atom ([H])", "bond_dissociation_enthalpy_ev": 5.003}
{"bond": "C-H", "radicals_formed": "C#Cc1cc2[c]cc(S)cc2o1 + hydrogen atom ([H])", "bond_dissociation_enthalpy_ev": 4.928}
{"bond": "C-H", "radicals_formed": "C#Cc1cc2c[c]c(S)cc2o1 + hydrogen atom ([H])", "bond_dissociation_enthalpy_ev": 4.919}
{"bond": "C-S", "radicals_formed": "C#Cc1cc2cc[c]cc2o1 + sulfanyl radical ([SH])", "bond_dissociation_enthalpy_ev": 3.802}
{"bond": "S-H", "radicals_formed": "C#Cc1cc2ccc([S])cc2o1 + hydrogen atom ([H])", "bond_dissociation_enthalpy_ev": 3.421}

### CC(=O)NCNC(=O)NCNC(C)=O

{"bond": "N-H", "radicals_formed": "CC(=O)[N]CNC(=O)NCNC(C)=O + hydrogen atom ([H])", "bond_dissociation_enthalpy_ev": 4.768}
{"bond": "N-H", "radicals_formed": "CC(=O)NC[N]C(=O)NCNC(C)=O + hydrogen atom ([H])", "bond_dissociation_enthalpy_ev": 4.664}
{"bond": "C-N", "radicals_formed": "acetyl radical (C[C]=O) + CC(=O)NCNC(=O)NC[NH]", "bond_dissociation_enthalpy_ev": 4.319}
{"bond": "C-N", "radicals_formed": "CC(=O)NC[NH] + CC(=O)NCN[C]=O", "bond_dissociation_enthalpy_ev": 4.309}
{"bond": "C-H", "radicals_formed": "[CH2]C(=O)NCNC(=O)NCNC(C)=O + hydrogen atom ([H])", "bond_dissociation_enthalpy_ev": 4.262}
{"bond": "C-N", "radicals_formed": "CC([NH])=O + [CH2]NC(=O)NCNC(C)=O", "bond_dissociation_enthalpy_ev": 4.106}
{"bond": "C-H", "radicals_formed": "CC(=O)N[CH]NC(=O)NCNC(C)=O + hydrogen atom ([H])", "bond_dissociation_enthalpy_ev": 4.085}
{"bond": "C-N", "radicals_formed": "[CH2]NC(C)=O + CC(=O)NCNC([NH])=O", "bond_dissociation_enthalpy_ev": 3.941}
{"bond": "C-C", "radicals_formed": "methyl radical ([CH3]) + CC(=O)NCNC(=O)NCN[C]=O", "bond_dissociation_enthalpy_ev": 3.878}

### O=[N+]([O-])c1coc(Cc2ccccc2)n1

{"bond": "C-H", "radicals_formed": "O=[N+]([O-])c1[c]oc(Cc2ccccc2)n1 + hydrogen atom ([H])", "bond_dissociation_enthalpy_ev": 5.357}
{"bond": "C-H", "radicals_formed": "O=[N+]([O-])c1coc(Cc2cc[c]cc2)n1 + hydrogen atom ([H])", "bond_dissociation_enthalpy_ev": 4.905}
{"bond": "C-H", "radicals_formed": "O=[N+]([O-])c1coc(Cc2[c]cccc2)n1 + hydrogen atom ([H])", "bond_dissociation_enthalpy_ev": 4.900}
{"bond": "C-H", "radicals_formed": "O=[N+]([O-])c1coc(Cc2c[c]ccc2)n1 + hydrogen atom ([H])", "bond_dissociation_enthalpy_ev": 4.895}
{"bond": "C-C", "radicals_formed": "O=[N+]([O-])c1co[c]n1 + benzyl radical ([CH2]c1ccccc1)", "bond_dissociation_enthalpy_ev": 4.455}
{"bond": "C-C", "radicals_formed": "[CH2]c1nc([N+](=O)[O-])co1 + phenyl radical ([c]1ccccc1)", "bond_dissociation_enthalpy_ev": 3.971}
{"bond": "C-H", "radicals_formed": "O=[N+]([O-])c1coc([CH]c2ccccc2)n1 + hydrogen atom ([H])", "bond_dissociation_enthalpy_ev": 3.477}
{"bond": "C-N", "radicals_formed": "O=[N+][O-] + [c]1coc(Cc2ccccc2)n1", "bond_dissociation_enthalpy_ev": 3.238}

### O=C(CF)C(=O)CC1CCC1

{"bond": "C-F", "radicals_formed": "[CH2]C(=O)C(=O)CC1CCC1 + fluorine atom ([F])", "bond_dissociation_enthalpy_ev": 4.376}
{"bond": "C-H", "radicals_formed": "O=C(CF)C(=O)CC1[CH]CC1 + hydrogen atom ([H])", "bond_dissociation_enthalpy_ev": 4.357}
{"bond": "C-H", "radicals_formed": "O=C(CF)C(=O)CC1C[CH]C1 + hydrogen atom ([H])", "bond_dissociation_enthalpy_ev": 4.342}
{"bond": "C-H", "radicals_formed": "O=C(CF)C(=O)C[C]1CCC1 + hydrogen atom ([H])", "bond_dissociation_enthalpy_ev": 4.224}
{"bond": "C-H", "radicals_formed": "O=C([CH]F)C(=O)CC1CCC1 + hydrogen atom ([H])", "bond_dissociation_enthalpy_ev": 3.869}
{"bond": "C-H", "radicals_formed": "O=C([CH]C1CCC1)C(=O)CF + hydrogen atom ([H])", "bond_dissociation_enthalpy_ev": 3.851}
{"bond": "C-C", "radicals_formed": "[CH2]C(=O)C(=O)CF + [CH]1CCC1", "bond_dissociation_enthalpy_ev": 3.630}
{"bond": "C-C", "radicals_formed": "O=[C]C(=O)CF + [CH2]C1CCC1", "bond_dissociation_enthalpy_ev": 3.595}
{"bond": "C-C", "radicals_formed": "O=[C]C(=O)CC1CCC1 + [CH2]F", "bond_dissociation_enthalpy_ev": 3.518}
{"bond": "C-C", "radicals_formed": "O=[C]CF + O=[C]CC1CCC1", "bond_dissociation_enthalpy_ev": 3.172}

### NCc1nccc(-c2ccc(C(F)(F)F)cc2)n1

{"bond": "C-F", "radicals_formed": "NCc1nccc(-c2ccc([C](F)F)cc2)n1 + fluorine atom ([F])", "bond_dissociation_enthalpy_ev": 5.085}
{"bond": "C-H", "radicals_formed": "NCc1nccc(-c2c[c]c(C(F)(F)F)cc2)n1 + hydrogen atom ([H])", "bond_dissociation_enthalpy_ev": 4.950}
{"bond": "C-C", "radicals_formed": "NCc1n[c]ccn1 + FC(F)(F)c1cc[c]cc1", "bond_dissociation_enthalpy_ev": 4.936}
{"bond": "C-H", "radicals_formed": "NCc1nc[c]c(-c2ccc(C(F)(F)F)cc2)n1 + hydrogen atom ([H])", "bond_dissociation_enthalpy_ev": 4.912}
{"bond": "C-H", "radicals_formed": "NCc1nccc(-c2[c]cc(C(F)(F)F)cc2)n1 + hydrogen atom ([H])", "bond_dissociation_enthalpy_ev": 4.868}
{"bond": "C-C", "radicals_formed": "NCc1nccc(-c2cc[c]cc2)n1 + F[C](F)F", "bond_dissociation_enthalpy_ev": 4.781}
{"bond": "C-H", "radicals_formed": "NCc1n[c]cc(-c2ccc(C(F)(F)F)cc2)n1 + hydrogen atom ([H])", "bond_dissociation_enthalpy_ev": 4.630}
{"bond": "N-H", "radicals_formed": "[NH]Cc1nccc(-c2ccc(C(F)(F)F)cc2)n1 + hydrogen atom ([H])", "bond_dissociation_enthalpy_ev": 4.339}
{"bond": "C-C", "radicals_formed": "[CH2]N + FC(F)(F)c1ccc(-c2ccn[c]n2)cc1", "bond_dissociation_enthalpy_ev": 4.113}
{"bond": "C-N", "radicals_formed": "amino radical ([NH2]) + [CH2]c1nccc(-c2ccc(C(F)(F)F)cc2)n1", "bond_dissociation_enthalpy_ev": 3.307}
{"bond": "C-H", "radicals_formed": "N[CH]c1nccc(-c2ccc(C(F)(F)F)cc2)n1 + hydrogen atom ([H])", "bond_dissociation_enthalpy_ev": 3.282}